Reaction thermochemistry (calculated, isolated molecules, 298.15 K, machine-learned potential, ±0.6 kcal/mol)

| reaction | type | reaction enthalpy (kcal/mol) |
| --- | --- | --- |
| phosphoric acid, O=P(O)(O)O + OCC(O)O ⇌ O=P(O)(O)OCC(O)O + water, O | reverse of the hydrolysis of the phosphate | -4.6 |
| CC(C)(C#N)CC(N)=O ⇌ CC(C)(C#N)CC#N + water, O | reverse of the addition of water to the C≡N bond | 18.5 |
| OCC(O)c1ccco1 ⇌ (2-furyl)oxirane, c1coc(C2CO2)c1 + water, O | reverse of the opening of the epoxide with water | 23.1 |